Dissociation curves of CS(=O)(=O)CCl and CN(C)C, H···N, computed (gas phase, molecules kept rigid in the shapes that they have in contact, zero with the same shapes far apart, from a machine-learned potential, ±0.004 eV):

| distance (Å) | energy (eV) |
| --- | --- |
| 1.73 | -0.153 |
| 1.93 | -0.305 |
| 2.13 | -0.340 |
| 2.33 | -0.320 |
| 2.53 | -0.280 |
| 2.83 | -0.214 |
| 3.13 | -0.157 |
| 3.63 | -0.091 |
| 4.13 | -0.052 |
| 5.13 | -0.019 |
| 6.13 | -0.008 |
| 8.13 | -0.001 |